**Conformers of C=CCSC(=O)CCCl, calculated (isolated molecules, atoms numbered as in the SMILES, hydrogens last, ±0.1 kcal/mol)**

| conformer | shape | ΔE (kcal/mol) |
| --- | --- | --- |
| 1 | C1-C2-C3-S4 -118°; C2-C3-S4-C5 -81°; C3-S4-C5-O6 0°; S4-C5-C7-C8 -138°; C5-C7-C8-Cl9 68° | 0.00 |
| 2 | C1-C2-C3-S4 -115°; C2-C3-S4-C5 -78°; C3-S4-C5-O6 -3°; S4-C5-C7-C8 142°; C5-C7-C8-Cl9 -69° | 0.07 |
| 3 | C1-C2-C3-S4 -116°; C2-C3-S4-C5 -80°; C3-S4-C5-O6 -1°; S4-C5-C7-C8 177°; C5-C7-C8-Cl9 180° | 0.31 |
| 4 | C1-C2-C3-S4 -115°; C2-C3-S4-C5 -161°; C3-S4-C5-O6 0°; S4-C5-C7-C8 173°; C5-C7-C8-Cl9 -180° | 0.97 |